Conformers (calculated, gas phase, atoms numbered as in the SMILES, hydrogens last, ±0.1 kcal/mol):

C=C/C=C(\OC(C)=O)C(C)=O

conformer: shape, relative energy (kcal/mol)
1: C1-C2-C3-C4 180°; C3-C4-O5-C6 -120°; C4-O5-C6-C7 -165°; C3-C4-C9-C10 8°, 0.00
2: C1-C2-C3-C4 -17°; C3-C4-O5-C6 -120°; C4-O5-C6-C7 -165°; C3-C4-C9-C10 9°, 3.13
3: C1-C2-C3-C4 -179°; C3-C4-O5-C6 114°; C4-O5-C6-C7 -13°; C3-C4-C9-C10 4°, 4.92
4: C1-C2-C3-C4 -177°; C3-C4-O5-C6 92°; C4-O5-C6-C7 -3°; C3-C4-C9-C10 173°, 4.94

C=C/C=C(\OC(F)(F)F)C(=O)C(C)C

1: C1-C2-C3-C4 -179°; C3-C4-O5-C6 94°; C4-O5-C6-F7 -67°; C3-C4-C10-O11 -18°; C4-C10-C12-C13 168°, 0.00
2: C1-C2-C3-C4 179°; C3-C4-O5-C6 -97°; C4-O5-C6-F7 -172°; C3-C4-C10-O11 -171°; C4-C10-C12-C13 -86°, 1.58

C=C/C=C(/OC(F)(F)F)C(=O)COC

1: C1-C2-C3-C4 180°; C3-C4-O5-C6 -9°; C4-O5-C6-F7 -176°; C3-C4-C10-O11 -4°; C4-C10-C12-O13 179°, 0.00
2: C1-C2-C3-C4 179°; C3-C4-O5-C6 -11°; C4-O5-C6-F7 -55°; C3-C4-C10-O11 -3°; C4-C10-C12-O13 -177°, 0.00
3: C1-C2-C3-C4 180°; C3-C4-O5-C6 92°; C4-O5-C6-F7 -66°; C3-C4-C10-O11 -27°; C4-C10-C12-O13 -53°, 0.27
4: C1-C2-C3-C4 -179°; C3-C4-O5-C6 -53°; C4-O5-C6-F7 -161°; C3-C4-C10-O11 -19°; C4-C10-C12-O13 -51°, 0.32
5: C1-C2-C3-C4 -179°; C3-C4-O5-C6 -55°; C4-O5-C6-F7 -39°; C3-C4-C10-O11 -17°; C4-C10-C12-O13 -52°, 0.32

C=C/C=C(\OC(F)(F)F)C(=O)COC

1: C1-C2-C3-C4 -179°; C3-C4-O5-C6 97°; C4-O5-C6-F7 170°; C3-C4-C10-O11 167°; C4-C10-C12-O13 -47°, 0.00
2: C1-C2-C3-C4 179°; C3-C4-O5-C6 -92°; C4-O5-C6-F7 -172°; C3-C4-C10-O11 14°; C4-C10-C12-O13 173°, 0.09
3: C1-C2-C3-C4 -180°; C3-C4-O5-C6 91°; C4-O5-C6-F7 54°; C3-C4-C10-O11 -13°; C4-C10-C12-O13 -176°, 0.21
4: C1-C2-C3-C4 179°; C3-C4-O5-C6 -107°; C4-O5-C6-F7 115°; C3-C4-C10-O11 176°; C4-C10-C12-O13 -50°, 1.09
5: C1-C2-C3-C4 179°; C3-C4-O5-C6 -88°; C4-O5-C6-F7 -157°; C3-C4-C10-O11 14°; C4-C10-C12-O13 -69°, 1.84

C=C/C=C(/OC(F)(F)F)C(=O)Cl

1: C1-C2-C3-C4 180°; C3-C4-O5-C6 -88°; C4-O5-C6-F7 -51°; C3-C4-C10-O11 13°, 0.00
2: C1-C2-C3-C4 -180°; C3-C4-O5-C6 13°; C4-O5-C6-F7 -67°; C3-C4-C10-O11 12°, 1.64
3: C1-C2-C3-C4 -180°; C3-C4-O5-C6 -88°; C4-O5-C6-F7 -52°; C3-C4-C10-O11 -179°, 2.90
4: C1-C2-C3-C4 -47°; C3-C4-O5-C6 -73°; C4-O5-C6-F7 -170°; C3-C4-C10-O11 143°, 7.28

C=C/C=C(\OC(F)(F)F)C(=O)Cl

1: C1-C2-C3-C4 -179°; C3-C4-O5-C6 -97°; C4-O5-C6-F7 -172°; C3-C4-C10-O11 -170°, 0.00
2: C1-C2-C3-C4 -180°; C3-C4-O5-C6 -96°; C4-O5-C6-F7 -51°; C3-C4-C10-O11 15°, 0.44
3: C1-C2-C3-C4 -22°; C3-C4-O5-C6 -98°; C4-O5-C6-F7 -175°; C3-C4-C10-O11 -171°, 4.00
4: C1-C2-C3-C4 -14°; C3-C4-O5-C6 -119°; C4-O5-C6-F7 129°; C3-C4-C10-O11 -176°, 4.51
5: C1-C2-C3-C4 180°; C3-C4-O5-C6 0°; C4-O5-C6-F7 -180°; C3-C4-C10-O11 0°, 5.26